Geometry (computed, gas phase, Å, at the energy minimum):

30
C12H13NO3S
O -5.339 0.173 1.714
C 2.767 -1.000 -1.926
C 0.749 0.318 -0.254
C 1.777 0.031 -2.391
C -3.012 0.321 0.338
C 2.504 1.856 0.629
H 1.413 -0.445 0.167
C -0.659 -0.040 1.784
H -1.944 -0.306 3.499
H 3.795 -0.679 -1.815
H 1.452 -0.189 -3.409
C 1.351 1.673 -0.011
C -1.878 -0.111 2.441
H -3.939 0.456 -0.196
H 2.903 2.844 0.804
N -4.332 -0.002 2.384
H 0.781 2.517 -0.386
C -1.781 0.390 -0.305
H 0.257 -0.178 2.342
C 2.496 -2.286 -1.670
S 0.954 -3.105 -1.741
H 2.249 1.015 -2.389
H -1.735 0.576 -1.367
C -0.601 0.209 0.412
O 0.564 0.076 -1.641
H 0.204 -2.010 -1.921
H 3.295 -2.952 -1.374
C -3.036 0.072 1.700
O -4.327 -0.234 3.585
H 3.074 1.013 0.999

Structure: C=C[C@H](OC/C=C\S)c1ccc([N+](=O)[O-])cc1

11
C5H4FN
C 1.540 0.354 -0.903
C 0.577 -0.731 -0.735
C -0.782 0.433 0.984
H -0.683 1.438 3.011
C -0.798 -0.202 -0.330
F -1.656 -1.288 -0.321
H 0.934 -1.421 0.027
N 2.286 1.225 -1.043
H -1.167 0.499 -1.078
H 0.476 -1.271 -1.675
C -0.727 0.966 2.061

Structure: C#C[C@H](F)CC#N

42
C17H24S
C 1.150 -0.197 -0.236
H -2.503 -2.230 -2.638
C -3.754 -0.727 -1.745
H -3.766 -2.462 1.283
C -1.915 -2.414 0.202
C -0.951 -1.433 -0.410
C 1.538 3.450 2.254
H 3.582 -1.312 -0.586
H -2.383 -0.660 -3.403
C 3.653 -0.273 -0.270
C -2.454 -1.155 -2.435
H -0.471 0.530 -3.123
C -1.208 -0.839 -1.653
C 3.691 1.958 1.756
C 0.882 0.389 -1.471
H 3.896 1.179 2.493
H 4.559 -0.157 0.324
H 1.580 1.095 -1.902
H -4.372 -2.669 -1.089
H 2.451 2.220 0.032
C -0.281 0.070 -2.161
H 3.753 0.344 -1.164
H -2.061 -3.262 -0.475
H 0.412 -1.568 1.232
C 0.219 -1.100 0.272
H 2.396 -0.463 1.453
S 3.326 3.523 2.613
H -3.629 0.279 -1.338
C 2.412 0.127 0.530
C 2.450 1.604 0.938
H -1.461 -2.816 1.109
H 1.203 1.364 2.668
H 4.574 2.094 1.137
C 1.263 2.025 1.800
H 1.300 4.165 1.468
C -3.284 -1.817 0.545
H 0.321 1.954 1.255
C -4.222 -1.678 -0.649
H -3.140 -0.844 1.023
H -5.200 -1.349 -0.291
H 0.986 3.720 3.151
H -4.542 -0.665 -2.499

Structure: C[C@H](c1ccc2c(c1)CCCCC2)[C@H]1CCSC1

42
C17H24S
C 3.206 -3.151 -1.528
H -1.260 2.838 -1.288
H 0.085 1.204 -2.530
H -0.341 0.787 3.293
C -1.095 1.853 -0.867
S 3.213 -2.431 0.150
H 4.116 -3.727 -1.676
H -1.642 2.535 4.498
H 2.761 -2.284 -3.470
H 2.255 0.017 -2.373
H -1.585 0.138 4.344
H 4.100 -1.530 -2.615
C -2.042 2.080 3.589
H 2.081 -0.309 0.264
C -1.832 3.044 2.427
C 3.110 -1.970 -2.488
H 0.646 -2.476 -3.659
H -0.764 3.214 2.271
C -2.462 2.586 1.106
C 2.196 -0.933 -1.833
H -2.267 4.007 2.701
H -1.785 -1.172 2.417
H -3.086 -0.011 2.254
C -0.115 -0.344 -1.048
C -1.659 1.548 0.371
H -0.509 -1.631 0.614
H -2.582 3.449 0.450
H 3.685 -0.145 -0.470
C 0.719 -1.368 -1.784
C -1.423 0.698 3.421
C 2.785 -0.756 -0.435
H 0.665 -2.295 -1.207
C -0.678 -0.647 0.191
H -3.119 1.962 3.753
H 2.352 -3.819 -1.627
H -0.912 -1.860 -3.116
C -1.996 -0.115 2.254
H -3.468 2.206 1.309
C -1.442 0.272 0.909
H 0.270 -0.761 -3.823
C 0.152 -1.633 -3.178
C -0.334 0.928 -1.570

Structure: C[C@H](c1ccc2c(c1)CCCCC2)[C@@H]1CCSC1

52
C20H28ClN3
C -4.630 -1.943 1.575
H 6.068 -0.743 -2.024
H -3.632 0.864 -0.114
H 2.635 2.298 0.970
C -3.405 -1.122 -0.976
H 1.276 0.484 1.841
C -0.227 -0.658 -0.030
H 2.382 3.614 -0.576
C 3.691 1.179 -0.521
H -2.894 -0.693 -1.829
C 2.277 3.062 -1.512
H -1.494 -1.168 3.746
H 2.466 3.780 -2.312
C 0.243 1.806 -0.464
H 0.180 -1.659 0.130
H 0.740 1.969 -2.549
H 0.361 2.390 0.454
H 0.203 3.463 -1.808
C -3.536 -0.942 1.173
H -5.364 -1.387 2.163
C 4.678 0.207 -0.692
C 2.991 1.282 0.805
H 3.696 1.061 1.607
C 1.813 0.306 0.906
N -2.830 -0.424 2.335
H 3.694 2.409 -3.676
C 3.966 1.782 -2.837
H -4.268 -2.764 2.187
H 1.357 0.101 -1.167
H -1.107 -3.201 0.165
C 4.941 0.806 -3.000
H 4.959 -0.406 0.156
C -1.913 -2.764 0.757
C 0.826 2.580 -1.645
N -1.464 -0.401 0.021
C 0.820 0.402 -0.259
C -2.173 -1.568 2.993
H -5.146 -2.368 0.721
H -2.907 -2.201 3.514
H -5.183 -0.040 -0.072
H -2.717 -3.506 0.811
C 3.329 1.985 -1.610
H -0.831 1.705 -0.616
H 5.419 0.673 -3.960
H 2.203 -0.715 0.952
C -2.452 -1.470 0.207
H -3.468 -0.008 3.004
N -1.350 -2.359 2.062
H -1.010 -3.169 2.560
C -4.099 -0.110 -0.010
Cl -4.418 -2.430 -1.643
C 5.303 0.013 -1.917

Structure: C[C@]12C[C@H](Cl)[C@]1(/N=C/[C@H]1CCCc3ccccc3CC1)CNCN2